**Geometry and vibrations, calculated (isolated molecules, Å, at the energy minimum)**

Cc1nc2c([nH]1)CC[C@@H]2Cl, C7H9ClN2

Harmonic vibrations (cm^-1): 67, 90, 99, 196, 243, 270, 328, 371, 487, 506, 542, 635, 666, 701, 730, 755, 829, 877, 917, 982, 1012, 1027, 1045, 1068, 1139, 1171, 1208, 1226, 1256, 1260, 1304, 1335, 1392, 1417, 1421, 1477, 1480, 1494, 1503, 1512, 1580, 1643, 3045, 3046, 3063, 3094, 3107, 3134, 3138, 3162, 3672
Zero-point energy: 405.1 kJ/mol
Entropy at 298.15 K (vibrations below 60 cm^-1 counted as 60): 397.9 J/(mol K)
Rotational constants (GHz): 2.177, 0.821, 0.657

19
Cc1nc2c([nH]1)CC[C@@H]2Cl
N 0.4638 0.1994 -1.5429
Cl 2.2180 -2.3301 0.1966
H -1.4089 -0.5365 2.3379
C 0.1585 2.6363 -1.9725
H 0.1289 -2.8216 1.9352
C -0.4498 -0.6829 1.8427
H 0.8103 3.3894 -1.5303
H -0.6549 2.2122 0.6651
C -0.2623 0.1117 0.5985
H 0.5431 2.3757 -2.9532
C 0.2201 -0.5979 -0.4493
H 0.1520 -2.7534 -0.8099
C 0.4502 -2.0116 -0.0773
C 0.1160 1.4028 -1.1437
H -0.8337 3.0715 -2.0904
C -0.3329 -2.1160 1.2502
H -1.3341 -2.4749 1.0102
H 0.3395 -0.4829 2.5697
N -0.3237 1.4090 0.1633

COc1nc(C(C)=O)oc1/N=N/[C@@H]1C[C@@H](F)C[C@@](Br)(NC(C)=O)C1, C14H18BrFN4O4

Harmonic vibrations (cm^-1): 8, 25, 28, 44, 49, 61, 65, 75, 79, 96, 101, 115, 134, 153, 168, 177, 202, 211, 215, 228, 274, 292, 298, 318, 321, 353, 372, 387, 406, 433, 449, 457, 469, 486, 508, 544, 567, 604, 626, 640, 669, 681, 703, 708, 744, 799, 825, 866, 887, 898, 904, 944, 967, 978, 988, 996, 1013, 1047, 1058, 1060, 1064, 1094, 1100, 1108, 1144, 1163, 1178, 1186, 1189, 1224, 1235, 1268, 1283, 1294, 1297, 1315, 1336, 1363, 1367, 1371, 1387, 1394, 1404, 1405, 1415, 1444, 1469, 1471, 1476, 1476, 1478, 1483, 1495, 1497, 1498, 1501, 1508, 1554, 1563, 1639, 1765, 1767, 3047, 3054, 3056, 3057, 3058, 3061, 3068, 3082, 3107, 3117, 3131, 3131, 3140, 3162, 3165, 3175, 3180, 3636
Zero-point energy: 854.5 kJ/mol
Entropy at 298.15 K (vibrations below 60 cm^-1 counted as 60): 711.3 J/(mol K)
Rotational constants (GHz): 0.322, 0.089, 0.084

42
COc1nc(C(C)=O)oc1/N=N/[C@@H]1C[C@@H](F)C[C@@](Br)(NC(C)=O)C1
H 2.8033 0.2495 -3.9975
C 0.4372 -2.7205 0.7427
N 3.1081 -1.2389 -1.1060
O -2.1396 3.0546 -1.2604
O -2.8439 0.8873 1.4260
C 2.9726 -2.6869 0.8143
H 4.4396 -0.1705 -3.4923
H -6.2179 3.1083 1.5056
H 3.4400 -2.0915 -1.5214
H 1.7307 -4.4316 0.9217
F 1.7660 -3.7301 -0.9485
C 1.6879 -0.5462 0.7878
C 3.0124 -0.1415 -1.9226
H -6.4644 2.9215 3.2675
H -0.1221 2.5347 -1.3262
C -4.7814 1.8870 2.5070
H -0.4039 -3.2669 0.3169
H 3.8580 -3.2060 0.4450
C -0.9900 2.5933 -1.9793
H 1.6719 -0.5693 1.8788
N -0.9905 0.3884 -0.0259
H -1.1800 1.6112 -2.4065
C 3.3846 -0.4088 -3.3599
C -3.7391 1.8826 1.4428
C -5.7316 3.0470 2.4776
H 1.6810 0.4859 0.4540
C 1.7204 -3.4600 0.4281
H 0.4822 -1.2507 -0.8493
H 0.3028 -2.7068 1.8271
N -3.6070 2.7691 0.4991
H 3.0386 -2.6636 1.9015
C -2.0519 1.1677 0.3416
H -0.8309 3.3262 -2.7612
C 0.4651 -1.2860 0.2417
H 3.2218 -1.4448 -3.6502
O -4.8185 0.9942 3.3213
C 2.9502 -1.2482 0.3116
N -0.7311 -0.5854 0.7234
O 2.6746 0.9564 -1.5281
Br 4.5041 -0.3213 1.1617
H -5.1813 3.9770 2.6132
C -2.5280 2.3335 -0.2229

COc1nc(C(C)=O)oc1/N=N/[C@@H]1C[C@H](F)C[C@@](Br)(NC(C)=O)C1, C14H18BrFN4O4

Harmonic vibrations (cm^-1): 9, 22, 28, 47, 48, 65, 69, 73, 74, 97, 106, 111, 120, 132, 153, 160, 187, 192, 225, 238, 254, 298, 306, 315, 327, 333, 346, 378, 398, 444, 467, 480, 488, 504, 518, 540, 557, 560, 609, 610, 661, 675, 713, 731, 740, 775, 855, 866, 891, 893, 939, 960, 968, 978, 1000, 1005, 1046, 1048, 1052, 1059, 1078, 1101, 1113, 1120, 1158, 1179, 1184, 1203, 1207, 1225, 1240, 1255, 1276, 1281, 1296, 1306, 1312, 1344, 1372, 1383, 1387, 1403, 1404, 1404, 1410, 1438, 1466, 1473, 1476, 1477, 1485, 1490, 1495, 1500, 1507, 1510, 1520, 1540, 1545, 1631, 1762, 1782, 3043, 3050, 3052, 3053, 3057, 3059, 3063, 3078, 3109, 3116, 3127, 3130, 3140, 3171, 3174, 3174, 3182, 3597
Zero-point energy: 854.5 kJ/mol
Entropy at 298.15 K (vibrations below 60 cm^-1 counted as 60): 716.9 J/(mol K)
Rotational constants (GHz): 0.340, 0.073, 0.071

42
COc1nc(C(C)=O)oc1/N=N/[C@@H]1C[C@H](F)C[C@@](Br)(NC(C)=O)C1
N 0.0420 0.5954 0.2721
H 1.2483 0.3417 -3.7154
H 0.4729 -3.6742 -5.5618
H -1.7525 -0.8976 -1.0620
H 1.7361 1.5509 -1.6205
N 0.4398 0.7569 4.4468
H -1.4292 1.7873 -3.5913
C 0.6380 0.0677 2.3290
H 0.4852 -0.5072 7.0914
H 2.1030 -1.0712 7.5873
C -1.3941 -0.2823 -3.0980
H -1.9615 0.8237 -1.3562
H -1.6877 2.3663 4.5568
C 0.0977 1.0316 3.1553
C 1.7812 -1.0692 5.4957
H 0.5277 -3.7320 -3.7836
O 1.3172 -0.8060 3.1281
H 0.7124 -0.6625 -1.2590
H -1.6511 3.7006 3.3727
C -1.3410 -0.0389 -1.5962
N 0.6657 -0.2273 0.9865
C -0.8271 0.9155 -3.8489
O -0.6236 -1.3741 -5.6570
H 0.1439 2.3120 -1.6697
H 1.8613 0.5548 6.8839
H -0.2170 3.3431 4.3721
H -0.9739 -4.0984 -4.6424
O -0.6403 2.0677 2.7854
C 0.6973 1.4028 -1.9143
C -0.4987 -2.0270 -4.6451
O 2.4236 -2.0724 5.2846
C 0.6033 1.1663 -3.4068
C 1.5495 -0.4878 6.8594
C -1.0725 2.9197 3.8512
Br -3.3251 -0.4362 -3.5911
C 0.0960 0.2323 -1.1431
N -0.7266 -1.5149 -3.3819
C 1.1567 -0.3352 4.3659
H -0.7907 -2.2033 -2.6489
H -0.8721 0.7544 -4.9200
C -0.0794 -3.4755 -4.6497
F 1.0652 2.3025 -4.0613

O=C(N[C@@H]1CN[C@@H]2CC[C@@H]2C1)C1CCCCCCC1, C16H28N2O

Harmonic vibrations (cm^-1): 14, 40, 43, 56, 88, 110, 144, 159, 176, 223, 229, 246, 269, 306, 308, 322, 347, 353, 384, 408, 410, 449, 488, 501, 526, 545, 554, 646, 701, 718, 728, 753, 760, 771, 792, 822, 847, 851, 870, 886, 892, 903, 931, 943, 950, 965, 968, 984, 997, 1014, 1019, 1038, 1068, 1073, 1079, 1101, 1115, 1128, 1130, 1138, 1143, 1158, 1166, 1176, 1203, 1207, 1224, 1231, 1247, 1256, 1258, 1266, 1274, 1276, 1294, 1298, 1304, 1309, 1320, 1340, 1351, 1355, 1375, 1377, 1378, 1388, 1390, 1395, 1396, 1401, 1405, 1407, 1424, 1470, 1481, 1483, 1486, 1489, 1492, 1494, 1499, 1501, 1505, 1509, 1525, 1532, 1729, 2967, 2990, 3011, 3016, 3018, 3020, 3025, 3026, 3033, 3046, 3053, 3058, 3060, 3063, 3064, 3066, 3069, 3073, 3080, 3083, 3084, 3087, 3092, 3107, 3122, 3147, 3540, 3619
Zero-point energy: 1130.9 kJ/mol
Entropy at 298.15 K (vibrations below 60 cm^-1 counted as 60): 565.5 J/(mol K)
Rotational constants (GHz): 0.661, 0.204, 0.187

47
O=C(N[C@@H]1CN[C@@H]2CC[C@@H]2C1)C1CCCCCCC1
C 1.6095 -3.4161 -1.7772
H -0.1854 -2.2986 -0.1545
C -3.1097 3.0546 0.5620
H -0.5811 -3.7090 -2.1850
H -3.0551 3.5743 1.5239
H -0.1546 -3.8270 0.7423
C -1.9640 3.5162 -0.3469
H 2.6438 -0.3838 -2.7312
H -0.6997 4.7617 0.8649
C -2.4427 0.9293 1.9567
H 0.6019 -0.3095 -1.0569
H -0.6308 1.3588 -0.2543
C 1.1919 0.7163 0.6250
H 3.6209 -1.7899 -2.2683
H 3.6949 -2.4313 0.2782
H -0.7459 2.8039 2.2216
N 1.3726 -0.0903 -0.4483
C 2.6513 -2.1052 0.2562
H 0.1296 3.9551 -0.4459
H -1.8318 2.7759 -1.1405
H 2.1833 -4.1976 0.1440
H 0.8805 2.9677 1.6306
H -3.0087 0.0955 2.3769
H -1.1739 -0.5597 1.0662
H 0.2410 -5.0741 -1.3911
C 1.7952 -3.2562 -0.2485
C 2.6694 -1.2681 -2.0954
C -1.0570 0.3877 1.5997
C 0.2529 -3.2915 -0.1124
H 2.3319 -4.0591 -2.2932
C -0.6240 3.8103 0.3329
H -2.2751 4.4302 -0.8568
H 2.3843 -1.8315 1.2779
H 3.4214 -0.2067 -0.3740
C 0.2090 -3.9902 -1.4918
H -3.0651 1.0007 -0.1199
C -0.1950 1.3287 0.7467
C 2.5883 -0.8595 -0.6324
H -2.3651 1.6629 2.7614
C -0.1398 2.7497 1.3177
N 1.5061 -2.0977 -2.3926
H 1.3781 -2.1939 -3.3903
H -0.5167 0.1635 2.5229
C -3.2590 1.5426 0.8117
H -4.3115 1.3667 1.0411
H -4.0398 3.3872 0.0975
O 2.0738 0.9073 1.4498

O=C(N[C@@H]1CN[C@@H]2CC[C@H]2C1)C1CCCCCCC1, C16H28N2O

Harmonic vibrations (cm^-1): 12, 36, 48, 58, 98, 121, 153, 182, 202, 209, 229, 257, 277, 294, 314, 329, 335, 364, 371, 408, 425, 447, 488, 504, 538, 539, 549, 592, 707, 714, 747, 757, 780, 785, 805, 820, 827, 854, 858, 881, 896, 908, 922, 949, 965, 969, 971, 991, 995, 1021, 1030, 1038, 1067, 1082, 1110, 1115, 1120, 1129, 1136, 1146, 1148, 1150, 1174, 1188, 1191, 1208, 1213, 1225, 1233, 1248, 1252, 1256, 1265, 1284, 1292, 1299, 1320, 1321, 1323, 1334, 1351, 1358, 1366, 1371, 1378, 1383, 1389, 1396, 1401, 1416, 1418, 1423, 1441, 1457, 1484, 1488, 1490, 1494, 1496, 1497, 1499, 1504, 1513, 1516, 1528, 1536, 1727, 2920, 2969, 3002, 3015, 3017, 3020, 3029, 3033, 3034, 3040, 3042, 3050, 3054, 3055, 3068, 3070, 3072, 3077, 3078, 3084, 3088, 3092, 3096, 3104, 3129, 3140, 3512, 3620
Zero-point energy: 1131.8 kJ/mol
Entropy at 298.15 K (vibrations below 60 cm^-1 counted as 60): 561.9 J/(mol K)
Rotational constants (GHz): 0.777, 0.173, 0.159

47
O=C(N[C@@H]1CN[C@@H]2CC[C@H]2C1)C1CCCCCCC1
H 1.5050 -2.4319 2.9791
C 1.2232 -0.3380 1.2739
N -1.7706 1.8032 -3.0403
H -0.8726 2.3101 -0.6555
C -1.9183 4.1503 -0.5069
C 2.7477 -0.3703 1.4553
N -1.1698 -0.1952 -1.0217
H 2.9445 -2.9713 3.7916
O -1.6311 -1.3160 0.8839
H -3.8505 1.7730 -0.2952
H 0.2737 -3.2461 -0.4488
H -3.7310 0.9783 -2.8314
H -3.2062 -0.4946 -0.9666
H -2.5827 1.1817 0.7880
C -1.4401 4.2614 -1.9912
C -1.9182 2.6220 -0.7352
H 3.0554 -0.6129 3.5561
C -2.6797 0.7033 -2.6690
C 2.8353 -3.5990 1.7598
H -0.3592 4.1433 -2.0535
C 2.2634 -3.2934 0.3713
H 3.1060 0.6505 1.5993
C 3.2345 -1.1974 2.6499
C -2.5173 0.3188 -1.1933
H -0.4582 0.1748 -1.6292
H 3.2172 -0.7157 0.5341
C 0.8193 -2.7717 0.3696
H 1.1610 -0.9890 -0.7635
H 4.3184 -1.3230 2.5770
H -1.7588 5.1191 -2.5783
C 0.6648 -1.2589 0.1758
C -2.7939 1.5005 -0.2324
H 0.7150 -0.5635 2.2136
H 2.3994 -4.5419 2.0999
C -0.8158 -0.9413 0.0530
H 0.9231 0.6796 1.0094
H -2.4548 -0.1660 -3.2859
C -2.1600 2.9198 -2.2023
H -2.9244 4.5521 -0.3917
H -1.2722 4.5516 0.2688
C 2.5814 -2.5607 2.8468
H -3.2327 3.1468 -2.3247
H -1.8865 2.0100 -4.0247
H 2.9077 -2.5939 -0.1619
H 0.2953 -3.0647 1.2805
H 3.9111 -3.7747 1.6714
H 2.3024 -4.2192 -0.2051

C#Cc1cnc(C(F)F)c(F)c1C#N, C9H3F3N2

Harmonic vibrations (cm^-1): 45, 69, 92, 103, 122, 176, 182, 222, 313, 323, 358, 436, 438, 461, 489, 534, 595, 602, 624, 653, 660, 675, 682, 777, 803, 944, 952, 1072, 1112, 1139, 1236, 1254, 1286, 1311, 1387, 1408, 1460, 1510, 1598, 1638, 2177, 2292, 3131, 3205, 3458
Zero-point energy: 263.2 kJ/mol
Entropy at 298.15 K (vibrations below 60 cm^-1 counted as 60): 459.8 J/(mol K)
Rotational constants (GHz): 1.320, 0.475, 0.372

17
C#Cc1cnc(C(F)F)c(F)c1C#N
H 1.8543 -1.8594 0.4252
N 1.4879 0.1136 0.8863
C -0.5316 1.0554 0.0576
C -0.0135 -1.2291 -0.4233
C 1.0864 2.4237 1.4399
H -0.7917 -4.4852 -1.9779
F -1.3327 2.1028 -0.0435
C -0.8891 -0.1387 -0.5511
H 2.0439 2.2876 1.9368
C -0.3088 -2.4868 -1.0206
F 1.1930 3.4222 0.5310
C 0.6601 1.1486 0.7665
F 0.1606 2.8062 2.3513
C -0.5630 -3.5503 -1.5283
N -3.1027 -0.3304 -1.8765
C -2.1137 -0.2410 -1.2827
C 1.1606 -1.0392 0.3092